Conformers (computed, isolated molecules, atoms numbered as in the SMILES, hydrogens last, ±0.1 kcal/mol):

COCc1cccc(C2CC2)c1:

conformer	shape	relative energy (kcal/mol)
1	C1-O2-C3-C4 68°; O2-C3-C4-C5 -133°; C7-C8-C9-C10 144°	0.00
2	C1-O2-C3-C4 -68°; O2-C3-C4-C5 133°; C7-C8-C9-C10 -34°	0.09
3	C1-O2-C3-C4 -68°; O2-C3-C4-C5 133°; C7-C8-C9-C10 -126°	1.12
4	C1-O2-C3-C4 68°; O2-C3-C4-C5 48°; C7-C8-C9-C10 -124°	1.14
5	C1-O2-C3-C4 -69°; O2-C3-C4-C5 -47°; C7-C8-C9-C10 -128°	1.15

O=C(O)Cc1cc(=O)cco1:

conformer	shape	relative energy (kcal/mol)
1	O1-C2-O3-H12 0°; O1-C2-C4-C5 10°; C2-C4-C5-C6 -109°	0.00
2	O1-C2-O3-H12 0°; O1-C2-C4-C5 162°; C2-C4-C5-C6 -98°	1.03
3	O1-C2-O3-H12 -1°; O1-C2-C4-C5 -49°; C2-C4-C5-C6 2°	1.61
4	O1-C2-O3-H12 -178°; O1-C2-C4-C5 134°; C2-C4-C5-C6 -112°	4.15

CC(=O)OCC(=O)/C=C/Cc1ccccc1:

conformer	shape	relative energy (kcal/mol)
1	C1-C2-O4-C5 -177°; C2-O4-C5-C6 74°; O4-C5-C6-O7 -176°; C5-C6-C8-C9 -173°; C8-C9-C10-C11 -5°	0.00
2	C1-C2-O4-C5 171°; C2-O4-C5-C6 -74°; O4-C5-C6-O7 -1°; C5-C6-C8-C9 -179°; C8-C9-C10-C11 1°	0.08
3	C1-C2-O4-C5 178°; C2-O4-C5-C6 -62°; O4-C5-C6-O7 158°; C5-C6-C8-C9 -21°; C8-C9-C10-C11 -112°	0.31
4	C1-C2-O4-C5 171°; C2-O4-C5-C6 -76°; O4-C5-C6-O7 1°; C5-C6-C8-C9 -4°; C8-C9-C10-C11 -122°	0.66
5	C1-C2-O4-C5 171°; C2-O4-C5-C6 -75°; O4-C5-C6-O7 1°; C5-C6-C8-C9 0°; C8-C9-C10-C11 1°	0.69

CC(=O)OCC(=O)/C=C\Cc1ccccc1:

conformer	shape	relative energy (kcal/mol)
1	C1-C2-O4-C5 -173°; C2-O4-C5-C6 70°; O4-C5-C6-O7 6°; C5-C6-C8-C9 149°; C8-C9-C10-C11 -107°	0.00
2	C1-C2-O4-C5 172°; C2-O4-C5-C6 -74°; O4-C5-C6-O7 -1°; C5-C6-C8-C9 -162°; C8-C9-C10-C11 -106°	0.11
3	C1-C2-O4-C5 173°; C2-O4-C5-C6 -73°; O4-C5-C6-O7 -2°; C5-C6-C8-C9 -158°; C8-C9-C10-C11 -108°	0.13
4	C1-C2-O4-C5 171°; C2-O4-C5-C6 -75°; O4-C5-C6-O7 1°; C5-C6-C8-C9 -168°; C8-C9-C10-C11 -104°	0.18
5	C1-C2-O4-C5 172°; C2-O4-C5-C6 -74°; O4-C5-C6-O7 -2°; C5-C6-C8-C9 168°; C8-C9-C10-C11 -135°	0.83

CSCNC(=O)OCC(N)=O:

conformer	shape	relative energy (kcal/mol)
1	C1-S2-C3-N4 -65°; S2-C3-N4-C5 101°; C3-N4-C5-O6 12°; N4-C5-O7-C8 -174°; C5-O7-C8-C9 -87°; hydrogen bond N10-H···O6 2.03 Å	0.00
2	C1-S2-C3-N4 -65°; S2-C3-N4-C5 102°; C3-N4-C5-O6 10°; N4-C5-O7-C8 177°; C5-O7-C8-C9 87°; hydrogen bond N10-H···O6 2.04 Å	0.30
3	C1-S2-C3-N4 62°; S2-C3-N4-C5 68°; C3-N4-C5-O6 -166°; N4-C5-O7-C8 -177°; C5-O7-C8-C9 99°	0.76
4	C1-S2-C3-N4 -66°; S2-C3-N4-C5 99°; C3-N4-C5-O6 12°; N4-C5-O7-C8 -177°; C5-O7-C8-C9 89°	0.90

C#Cc1c(SC)cc2c(c1C)C[C@H](F)C2:

conformer	shape	relative energy (kcal/mol)
1	C3-C4-S5-C6 70°	0.00
2	C3-C4-S5-C6 69°	0.86